**Electron affinities of radicals (computed, gas phase, 298.15 K, ±0.02 eV)**

radical: anion; electron affinity (eV)
- C#CC1CCCC1NC([CH2])=O: C#CC1CCCC1NC([CH2-])=O; 1.679
- [CH2]C(=O)Oc1coc(S(C)(=O)=O)n1: [CH2-]C(=O)Oc1coc(S(C)(=O)=O)n1; 2.639
- [CH2]S(=O)(=O)c1nc(OC(C)=O)co1: [CH2-]S(=O)(=O)c1nc(OC(C)=O)co1; 2.802
- C#CC1CCCC1[N]C(C)=O: C#CC1CCCC1[N-]C(C)=O; 2.850
- [C]#CC1CCCC1NC(C)=O: [C-]#CC1CCCC1NC(C)=O; 3.466
- N#CN(CO)C([O])=O: N#CN(CO)C(=O)[O-]; 4.749